Bond dissociation enthalpies (computed, isolated molecules, 298.15 K, machine-learned potential, ±2 kJ/mol):

Cc1cc2ccc(C3CC3)cc2o1

bond	radicals formed	bond dissociation enthalpy (kJ/mol)
C-H	[CH2]c1cc2ccc(C3CC3)cc2o1 + hydrogen atom ([H])	361
C-H	Cc1cc2ccc([C]3CC3)cc2o1 + hydrogen atom ([H])	405
C-H	Cc1cc2ccc(C3[CH]C3)cc2o1 + hydrogen atom ([H])	452
C-H	Cc1cc2c[c]c(C3CC3)cc2o1 + hydrogen atom ([H])	471
C-C	Cc1cc2cc[c]cc2o1 + [CH]1CC1	471
C-H	Cc1cc2[c]cc(C3CC3)cc2o1 + hydrogen atom ([H])	473
C-C	methyl radical ([CH3]) + [c]1cc2ccc(C3CC3)cc2o1	474
C-H	Cc1cc2ccc(C3CC3)[c]c2o1 + hydrogen atom ([H])	479
C-H	Cc1[c]c2ccc(C3CC3)cc2o1 + hydrogen atom ([H])	502

Cc1cc2ccc(C=O)cc2o1

bond	radicals formed	bond dissociation enthalpy (kJ/mol)
C-H	[CH2]c1cc2ccc(C=O)cc2o1 + hydrogen atom ([H])	363
C-H	Cc1cc2ccc([C]=O)cc2o1 + hydrogen atom ([H])	380
C-C	Cc1cc2cc[c]cc2o1 + formyl radical ([CH]=O)	420
C-H	Cc1cc2[c]cc(C=O)cc2o1 + hydrogen atom ([H])	475
C-H	Cc1cc2c[c]c(C=O)cc2o1 + hydrogen atom ([H])	476
C-C	methyl radical ([CH3]) + O=Cc1ccc2c[c]oc2c1	477
C-H	Cc1cc2ccc(C=O)[c]c2o1 + hydrogen atom ([H])	484
C-H	Cc1[c]c2ccc(C=O)cc2o1 + hydrogen atom ([H])	504

Cc1cc2ccc(CN)cc2o1

bond	radicals formed	bond dissociation enthalpy (kJ/mol)
C-N	[CH2]c1ccc2cc(C)oc2c1 + amino radical ([NH2])	303
C-H	Cc1cc2ccc([CH]N)cc2o1 + hydrogen atom ([H])	334
C-H	[CH2]c1cc2ccc(CN)cc2o1 + hydrogen atom ([H])	362
C-C	Cc1cc2cc[c]cc2o1 + [CH2]N	399
N-H	Cc1cc2ccc(C[NH])cc2o1 + hydrogen atom ([H])	418
C-H	Cc1cc2c[c]c(CN)cc2o1 + hydrogen atom ([H])	473
C-H	Cc1cc2[c]cc(CN)cc2o1 + hydrogen atom ([H])	473
C-C	methyl radical ([CH3]) + NCc1ccc2c[c]oc2c1	474
C-H	Cc1cc2ccc(CN)[c]c2o1 + hydrogen atom ([H])	480
C-H	Cc1[c]c2ccc(CN)cc2o1 + hydrogen atom ([H])	502

Cc1cc2ccc(F)cc2o1

bond	radicals formed	bond dissociation enthalpy (kJ/mol)
C-H	[CH2]c1cc2ccc(F)cc2o1 + hydrogen atom ([H])	363
C-H	Cc1cc2[c]cc(F)cc2o1 + hydrogen atom ([H])	476
C-C	methyl radical ([CH3]) + Fc1ccc2c[c]oc2c1	476
C-H	Cc1cc2c[c]c(F)cc2o1 + hydrogen atom ([H])	484
C-H	Cc1cc2ccc(F)[c]c2o1 + hydrogen atom ([H])	492
C-H	Cc1[c]c2ccc(F)cc2o1 + hydrogen atom ([H])	503
C-F	Cc1cc2cc[c]cc2o1 + fluorine atom ([F])	528

Cc1cc2ccc(N(C)C)cc2o1

bond	radicals formed	bond dissociation enthalpy (kJ/mol)
C-N	C[N]c1ccc2cc(C)oc2c1 + methyl radical ([CH3])	280
C-H	[CH2]c1cc2ccc(N(C)C)cc2o1 + hydrogen atom ([H])	357
C-H	[CH2]N(C)c1ccc2cc(C)oc2c1 + hydrogen atom ([H])	376
C-N	Cc1cc2cc[c]cc2o1 + C[N]C	392
C-H	Cc1cc2c[c]c(N(C)C)cc2o1 + hydrogen atom ([H])	466
C-H	Cc1cc2[c]cc(N(C)C)cc2o1 + hydrogen atom ([H])	472
C-C	methyl radical ([CH3]) + CN(C)c1ccc2c[c]oc2c1	474
C-H	Cc1cc2ccc(N(C)C)[c]c2o1 + hydrogen atom ([H])	476
C-H	Cc1[c]c2ccc(N(C)C)cc2o1 + hydrogen atom ([H])	501

Cc1cc2ccc(O)cc2o1

bond	radicals formed	bond dissociation enthalpy (kJ/mol)
O-H	Cc1cc2ccc([O])cc2o1 + hydrogen atom ([H])	347
C-H	[CH2]c1cc2ccc(O)cc2o1 + hydrogen atom ([H])	360
C-O	Cc1cc2cc[c]cc2o1 + hydroxyl radical ([OH])	464
C-H	Cc1cc2[c]cc(O)cc2o1 + hydrogen atom ([H])	474
C-C	methyl radical ([CH3]) + Oc1ccc2c[c]oc2c1	475
C-H	Cc1cc2c[c]c(O)cc2o1 + hydrogen atom ([H])	476
C-H	Cc1cc2ccc(O)[c]c2o1 + hydrogen atom ([H])	485
C-H	Cc1[c]c2ccc(O)cc2o1 + hydrogen atom ([H])	502

Cc1cc2ccc(S(C)(=O)=O)cc2o1

bond	radicals formed	bond dissociation enthalpy (kJ/mol)
C-S	Cc1cc2ccc([S](=O)=O)cc2o1 + methyl radical ([CH3])	300
C-S	Cc1cc2cc[c]cc2o1 + C[S](=O)=O	352
C-H	[CH2]c1cc2ccc(S(C)(=O)=O)cc2o1 + hydrogen atom ([H])	366
C-H	[CH2]S(=O)(=O)c1ccc2cc(C)oc2c1 + hydrogen atom ([H])	435
C-H	Cc1cc2[c]cc(S(C)(=O)=O)cc2o1 + hydrogen atom ([H])	476
C-C	methyl radical ([CH3]) + CS(=O)(=O)c1ccc2c[c]oc2c1	478
C-H	Cc1cc2c[c]c(S(C)(=O)=O)cc2o1 + hydrogen atom ([H])	481
C-H	Cc1cc2ccc(S(C)(=O)=O)[c]c2o1 + hydrogen atom ([H])	489
C-H	Cc1[c]c2ccc(S(C)(=O)=O)cc2o1 + hydrogen atom ([H])	504

Cc1ccc2cc(-c3ccccc3)oc2c1

bond	radicals formed	bond dissociation enthalpy (kJ/mol)
C-H	[CH2]c1ccc2cc(-c3ccccc3)oc2c1 + hydrogen atom ([H])	369
C-C	methyl radical ([CH3]) + [c]1ccc2cc(-c3ccccc3)oc2c1	433
C-H	Cc1ccc2cc(-c3c[c]ccc3)oc2c1 + hydrogen atom ([H])	472
C-H	Cc1ccc2cc(-c3cc[c]cc3)oc2c1 + hydrogen atom ([H])	473
C-H	Cc1[c]cc2cc(-c3ccccc3)oc2c1 + hydrogen atom ([H])	473
C-H	Cc1c[c]c2cc(-c3ccccc3)oc2c1 + hydrogen atom ([H])	474
C-H	Cc1ccc2cc(-c3[c]cccc3)oc2c1 + hydrogen atom ([H])	476
C-H	Cc1[c]c2oc(-c3ccccc3)cc2cc1 + hydrogen atom ([H])	481
C-H	Cc1ccc2[c]c(-c3ccccc3)oc2c1 + hydrogen atom ([H])	501
C-C	Cc1ccc2c[c]oc2c1 + phenyl radical ([c]1ccccc1)	535